Calculated reaction enthalpies from bond strengths (gas phase, 298.15 K, bond dissociation enthalpies in kcal/mol, from a machine-learned potential, ±0.6 kcal/mol):

O=C(Cc1ccncc1)SCC(F)(F)F + CCl (chloromethane) → CC(=O)SCC(F)(F)F + ClCc1ccncc1
Broken: C-C in O=C(Cc1ccncc1)SCC(F)(F)F 71.4, C-Cl in CCl (chloromethane) 83.6
Formed: C-C in CC(=O)SCC(F)(F)F 84.5, C-Cl in ClCc1ccncc1 71.5
ΔH = 155.0 - 156.0 = -1.0 kcal/mol

NC(NC(=O)c1cc(C=O)cnn1)c1nnon1 + OO (hydrogen peroxide) → NC(NO)c1nnon1 + O=Cc1cnnc(C(=O)O)c1
Broken: N-C in NC(NC(=O)c1cc(C=O)cnn1)c1nnon1 105.6, O-O in OO (hydrogen peroxide) 50.1
Formed: N-O in NC(NO)c1nnon1 65.1, C-O in O=Cc1cnnc(C(=O)O)c1 113.4
ΔH = 155.7 - 178.5 = -22.8 kcal/mol

CC(C)C1CCCC(C#N)O1 + Cl (hydrogen chloride) → CC(C)Cl + N#CC1CCCCO1
Broken: C-C in CC(C)C1CCCC(C#N)O1 87.8, Cl-H in Cl (hydrogen chloride) 103.0
Formed: C-Cl in CC(C)Cl 85.3, C-H in N#CC1CCCCO1 97.9
ΔH = 190.8 - 183.2 = 7.6 kcal/mol